Conformers, computed (gas phase, atoms numbered as in the SMILES, hydrogens last, ±0.1 kcal/mol)

CC(=O)C[C@H](O)CC=O:

conformer	shape	ΔE (kcal/mol)
1	C1-C2-C4-C5 -170°; C2-C4-C5-O6 -62°; C4-C5-O6-H16 61°; C4-C5-C7-C8 -68°; C5-C7-C8-O9 1°; hydrogen bond O6-H···O3 2.05 Å	0.00
2	C1-C2-C4-C5 -98°; C2-C4-C5-O6 59°; C4-C5-O6-H16 175°; C4-C5-C7-C8 -180°; C5-C7-C8-O9 -7°; hydrogen bond O6-H···O9 2.08 Å	0.54
3	C1-C2-C4-C5 169°; C2-C4-C5-O6 60°; C4-C5-O6-H16 -58°; C4-C5-C7-C8 -67°; C5-C7-C8-O9 3°; hydrogen bond O6-H···O3 2.06 Å	0.82
4	C1-C2-C4-C5 -173°; C2-C4-C5-O6 -61°; C4-C5-O6-H16 61°; C4-C5-C7-C8 65°; C5-C7-C8-O9 -97°; hydrogen bond O6-H···O3 2.05 Å	0.90

CO[C@H](O)CC=O:

conformer	shape	ΔE (kcal/mol)
1	C1-O2-C3-O4 -62°; O2-C3-O4-H12 -69°; O2-C3-C5-C6 68°; C3-C5-C6-O7 24°; hydrogen bond O4-H···O7 1.97 Å	0.00
2	C1-O2-C3-O4 -64°; O2-C3-O4-H12 175°; O2-C3-C5-C6 180°; C3-C5-C6-O7 -5°; hydrogen bond O4-H···O7 2.14 Å	1.12
3	C1-O2-C3-O4 -66°; O2-C3-O4-H12 -64°; O2-C3-C5-C6 -59°; C3-C5-C6-O7 -108°	2.07
4	C1-O2-C3-O4 -66°; O2-C3-O4-H12 -64°; O2-C3-C5-C6 -59°; C3-C5-C6-O7 142°	2.27

C[S@](=O)[C@@H](O)CC=O:

conformer	shape	ΔE (kcal/mol)
1	C1-S2-C4-O5 78°; S2-C4-O5-H13 29°; S2-C4-C6-C7 74°; C4-C6-C7-O8 2°; hydrogen bond O5-H···O3 1.90 Å	0.00
2	C1-S2-C4-O5 72°; S2-C4-O5-H13 34°; S2-C4-C6-C7 -177°; C4-C6-C7-O8 -118°; hydrogen bond O5-H···O3 1.97 Å	1.70
3	C1-S2-C4-O5 71°; S2-C4-O5-H13 36°; S2-C4-C6-C7 170°; C4-C6-C7-O8 -21°; hydrogen bond O5-H···O3 2.02 Å	1.70
4	C1-S2-C4-O5 34°; S2-C4-O5-H13 89°; S2-C4-C6-C7 -72°; C4-C6-C7-O8 -55°; hydrogen bond O5-H···O8 1.87 Å	1.73

CS[C@H](O)CC=O:

conformer	shape	ΔE (kcal/mol)
1	C1-S2-C3-O4 -60°; S2-C3-O4-H12 -68°; S2-C3-C5-C6 73°; C3-C5-C6-O7 14°; hydrogen bond O4-H···O7 2.01 Å	0.00
2	C1-S2-C3-O4 69°; S2-C3-O4-H12 49°; S2-C3-C5-C6 -52°; C3-C5-C6-O7 130°	1.11
3	C1-S2-C3-O4 58°; S2-C3-O4-H12 174°; S2-C3-C5-C6 -177°; C3-C5-C6-O7 -7°; hydrogen bond O4-H···O7 2.07 Å	1.12
4	C1-S2-C3-O4 -61°; S2-C3-O4-H12 -57°; S2-C3-C5-C6 179°; C3-C5-C6-O7 -135°	1.29
5	C1-S2-C3-O4 59°; S2-C3-O4-H12 51°; S2-C3-C5-C6 -73°; C3-C5-C6-O7 -13°	1.88

NC(=O)[C@H](O)CC=O:

conformer	shape	ΔE (kcal/mol)
1	H9-N1-C2-O3 -1°; N1-C2-C4-O5 -7°; C2-C4-O5-H12 174°; C2-C4-C6-C7 -177°; C4-C6-C7-O8 -6°; hydrogen bond O5-H···O8 2.11 Å	0.00
2	H9-N1-C2-O3 -1°; N1-C2-C4-O5 -173°; C2-C4-O5-H12 -4°; C2-C4-C6-C7 -81°; C4-C6-C7-O8 9°; hydrogen bond N1-H···O8 2.01 Å; hydrogen bond O5-H···O3 1.93 Å	0.09
3	H9-N1-C2-O3 154°; N1-C2-C4-O5 157°; C2-C4-O5-H12 24°; C2-C4-C6-C7 53°; C4-C6-C7-O8 -104°; hydrogen bond O5-H···O3 2.03 Å	3.83
4	H9-N1-C2-O3 -15°; N1-C2-C4-O5 -2°; C2-C4-O5-H12 78°; C2-C4-C6-C7 62°; C4-C6-C7-O8 -10°	4.36

O=CC[C@H](O)Br:

conformer	shape	ΔE (kcal/mol)
1	O1-C2-C3-C4 -22°; C2-C3-C4-O5 54°; C3-C4-O5-H11 -49°; hydrogen bond O5-H···O1 1.95 Å	0.00
2	O1-C2-C3-C4 -16°; C2-C3-C4-O5 -73°; C3-C4-O5-H11 169°	1.88
3	O1-C2-C3-C4 154°; C2-C3-C4-O5 63°; C3-C4-O5-H11 180°	2.51
4	O1-C2-C3-C4 -150°; C2-C3-C4-O5 53°; C3-C4-O5-H11 177°	2.64
5	O1-C2-C3-C4 5°; C2-C3-C4-O5 -62°; C3-C4-O5-H11 67°; hydrogen bond O5-H···O1 2.13 Å	2.99